**Computed isomers (gas phase, 298.15 K, ±2 kJ/mol)**

C6H8N4O

isomer	relative enthalpy (kJ/mol)
NNc1ccc(/C=N/O)cn1	279.5
CC(=O)Nc1ncc(N)cn1	0.0
NCO/N=C/c1ncccn1	248.6
NCc1cnc(/C=N\O)nc1	236.1
NCc1cnc(C(N)=O)nc1	28.9
CC(=O)NCc1ccnnn1	194.9
N#Cc1n[nH]nc1CCCO	170.4
C=Cc1n[nH]c(NC(C)=O)n1	46.0
CN/C=C\C(=O)n1ccnn1	171.9
NCc1cc(/C=N/O)cnn1	320.0
NNc1cccnc1C(N)=O	65.6
NCC(=O)Nc1ccncn1	6.7

C11H13N9O2S

isomer	relative enthalpy (kJ/mol)
N#C[C@H]1CSCC[C@H](Oc2ncn(C(=O)Nc3nn[nH]n3)n2)C1	5.3
N#C[C@H]1CSCC[C@@H](Oc2ncn(C(=O)Nc3nn[nH]n3)n2)C1	0.0

C10H11NO3

isomer	relative enthalpy (kJ/mol)
O=[N+]([O-])/C=C/[C@H](O)Cc1ccccc1	255.0
COC(=O)[C@H](O)/C=C/c1ccncc1	0.0
CCO/C=C/c1ccc([N+](=O)[O-])cc1	268.6

C7H6N4O3S

isomer	relative enthalpy (kJ/mol)
O=S(=O)(Nc1ccccn1)c1cnon1	179.0
O=S(=O)(Nc1cccnc1)c1ncno1	107.9
O=S(=O)(Nc1cnccn1)c1cnoc1	116.2
O=S(=O)(Nc1nnno1)c1ccccc1	131.5
O=S(=O)(Nc1ccco1)c1cncnn1	151.7
COC(=O)c1nnc(Oc2cnsc2)[nH]1	0.0
CN(C#N)c1nnc(C#CS(C)(=O)=O)o1	309.3
NS(=O)(=O)c1cc2cnnnc2cc1O	64.1
O=S(=O)(Nc1ncno1)c1cccnc1	64.1
O=S(=O)(Nc1nnon1)c1ccccc1	186.0